Cube of single atoms of S, S19, computed

Start (Å):
S -0.05 -0.04 0.05
S 1.84 0.12 -0.03
S 3.50 -0.02 -0.02
S 3.74 1.54 -0.07
S 3.74 3.38 -0.03
S 2.30 3.75 -0.00
S 0.60 3.80 -0.07
S 0.07 2.68 -0.09
S -0.08 -0.02 2.77
S 2.62 0.03 3.77
S 3.80 0.57 3.76
S 3.77 2.46 3.87
S 3.42 3.79 3.87
S 1.66 3.75 3.78
S 0.08 3.68 3.76
S -0.01 1.77 3.78
S 3.83 0.02 2.00
S 3.84 3.81 1.75
S -0.03 3.80 1.97

Relaxed: S16 and S3
Energy released: 9793 kJ/mol, ±2%

Heated to 2200 K, 1.5 ps at each temperature: S4, 3 S3 and 3 S2